# Bond dissociation enthalpy by substituent, computed (isolated molecules, 298.15 K, machine-learned potential, ±2 kJ/mol)

{"substituent": "isopropyl", "molecule": "CC(=O)OCNC(=O)OCC(C)C", "product": "CC(=O)OC[N]C(=O)OCC(C)C + [H]", "bond_dissociation_enthalpy_kj_per_mol": 467}
{"substituent": "nitro", "molecule": "CC(=O)OCNC(=O)OC[N+](=O)[O-]", "product": "CC(=O)OC[N]C(=O)OC[N+](=O)[O-] + [H]", "bond_dissociation_enthalpy_kj_per_mol": 472}
{"substituent": "acetoxy", "molecule": "CC(=O)OCNC(=O)OCOC(C)=O", "product": "CC(=O)OC[N]C(=O)OCOC(C)=O + [H]", "bond_dissociation_enthalpy_kj_per_mol": 470}
{"substituent": "carbamoyl", "molecule": "CC(=O)OCNC(=O)OCC(N)=O", "product": "CC(=O)OC[N]C(=O)OCC(N)=O + [H]", "bond_dissociation_enthalpy_kj_per_mol": 464}
{"substituent": "ethynyl", "molecule": "C#CCOC(=O)NCOC(C)=O", "product": "C#CCOC(=O)[N]COC(C)=O + [H]", "bond_dissociation_enthalpy_kj_per_mol": 470}
{"substituent": "acetamido", "molecule": "CC(=O)NCOC(=O)NCOC(C)=O", "product": "CC(=O)NCOC(=O)[N]COC(C)=O + [H]", "bond_dissociation_enthalpy_kj_per_mol": 478}
{"substituent": "chloro", "molecule": "CC(=O)OCNC(=O)OCCl", "product": "CC(=O)OC[N]C(=O)OCCl + [H]", "bond_dissociation_enthalpy_kj_per_mol": 463}
{"substituent": "acetyl", "molecule": "CC(=O)COC(=O)NCOC(C)=O", "product": "CC(=O)COC(=O)[N]COC(C)=O + [H]", "bond_dissociation_enthalpy_kj_per_mol": 466}